Relaxed molecules: calculated positions (Å); atoms in no particular order

Positions:
H1 -1.86 0.04 1.53
H2 -0.03 -2.44 -0.19
N3 0.56 -0.51 -0.66
H4 -1.33 -1.22 -0.36
C5 -0.84 -0.07 1.88
N6 1.07 1.43 -1.88
Br7 2.80 1.52 -1.16
H8 -0.25 0.79 1.54
H9 -0.82 -0.11 2.96
H10 1.55 -0.64 -0.56
O11 -1.06 0.93 -1.35
H12 0.71 2.37 -1.97
C13 0.11 0.62 -1.25
C14 -0.33 -1.42 0.03
O15 -0.28 -1.29 1.42

SMILES: COCNC(=O)NBr

---

Positions:
H1 1.24 0.62 -1.14
C2 0.87 0.44 2.73
C3 0.95 1.00 1.53
O4 -0.84 -1.87 -0.70
H5 -0.39 0.04 -2.83
H6 -1.02 0.47 0.91
H7 1.16 -1.77 -1.21
C8 -1.59 -1.06 -1.48
C9 -0.13 0.95 0.49
C10 0.31 0.20 -0.77
C11 -0.79 0.18 -1.82
H12 0.78 -1.53 0.51
H13 1.68 0.50 3.44
H14 -1.43 1.06 -1.83
H15 -0.02 -0.09 3.04
O16 -2.70 -1.34 -1.81
H17 1.86 1.53 1.25
H18 -0.41 1.97 0.20
C19 0.47 -1.30 -0.50

SMILES: C=CC[C@H]1COC(=O)C1

---

Positions:
H1 3.13 -0.91 -0.03
O2 0.37 -2.43 -0.34
C3 0.66 0.05 0.08
C4 -0.82 0.09 0.56
B5 1.24 -1.40 -0.13
C6 -1.27 0.38 -0.89
F7 -0.50 0.98 2.70
C8 0.20 0.69 -1.27
C9 -1.11 1.21 1.51
H10 0.41 1.75 -1.30
O11 2.58 -1.67 -0.19
H12 -1.98 1.19 -1.03
H13 -1.64 -0.51 -1.38
H14 -2.18 1.35 1.70
F15 -0.62 2.40 1.04
H16 -1.20 -0.83 0.99
H17 0.56 0.23 -2.19
H18 0.84 -3.25 -0.51
H19 1.34 0.68 0.66

SMILES: OB(O)[C@H]1CC[C@@H]1C(F)F

---

Positions:
C1 -0.21 -0.12 0.23
H2 -1.77 -1.56 -0.13
H3 -0.94 -1.32 -2.67
O4 2.73 0.11 0.89
H5 1.23 3.07 0.36
C6 -0.06 1.39 0.48
O7 0.17 -0.76 1.45
C8 -2.06 0.06 -1.50
H9 2.21 1.67 2.16
O10 -2.46 1.20 -1.63
C11 2.44 1.49 1.10
H12 -0.36 1.56 1.52
H13 -0.97 -2.49 1.68
H14 0.39 -2.61 0.54
H15 -2.32 -0.04 0.62
O16 0.58 -0.58 -0.83
C17 -1.94 -0.88 -2.66
H18 1.50 -0.37 -0.61
H19 3.36 2.03 0.87
H20 -0.78 1.90 -0.15
H21 2.04 -0.37 1.36
C22 -1.66 -0.47 -0.13
C23 0.06 -2.17 1.47
H24 1.59 1.84 -0.83
C25 1.32 1.99 0.22
H26 -2.14 -0.36 -3.59
H27 -2.65 -1.70 -2.53
H28 0.70 -2.52 2.28

SMILES: CO[C@](O)(CCCO)CC(C)=O